Conformers, computed (isolated molecules, atoms numbered as in the SMILES, hydrogens last, ±0.4 kJ/mol):

**OCC/C=C\C=C/c1ccncc1**

| conformer | shape | relative energy (kJ/mol) |
| --- | --- | --- |
| 1 | H14-O1-C2-C3 58°; O1-C2-C3-C4 -64°; C2-C3-C4-C5 99°; C4-C5-C6-C7 173°; C6-C7-C8-C9 143° | 0.00 |
| 2 | H14-O1-C2-C3 -56°; O1-C2-C3-C4 66°; C2-C3-C4-C5 -95°; C4-C5-C6-C7 176°; C6-C7-C8-C9 -42° | 0.95 |
| 3 | H14-O1-C2-C3 -178°; O1-C2-C3-C4 63°; C2-C3-C4-C5 126°; C4-C5-C6-C7 -171°; C6-C7-C8-C9 -143° | 6.64 |
| 4 | H14-O1-C2-C3 179°; O1-C2-C3-C4 178°; C2-C3-C4-C5 94°; C4-C5-C6-C7 176°; C6-C7-C8-C9 -41° | 6.73 |

**S/C=C/C=C\Br**

| conformer | shape | relative energy (kJ/mol) |
| --- | --- | --- |
| 1 | H7-S1-C2-C3 0°; C2-C3-C4-C5 -180° | 0.00 |
| 2 | H7-S1-C2-C3 -177°; C2-C3-C4-C5 -180° | 1.85 |
| 3 | H7-S1-C2-C3 0°; C2-C3-C4-C5 -13° | 16.07 |
| 4 | H7-S1-C2-C3 177°; C2-C3-C4-C5 9° | 16.67 |